**Computed enthalpies of homolysis (isolated molecules, 298.15 K, ±0.6 kcal/mol)**

CP(C)NC(=O)NC=O:

bond	radicals formed	enthalpy of homolysis (kcal/mol)
C-P	methyl radical, [CH3] + C[P]NC(=O)NC=O	75.1
N-P	C[P]C + [NH]C(=O)NC=O	91.4
C-N	CP(C)[NH] + O=[C]NC=O	90.1
C-N	CP(C)N[C]=O + [NH]C=O	103.4
C-N	CP(C)NC([NH])=O + formyl radical, [CH]=O	102.1
C-H	[CH2]P(C)NC(=O)NC=O + hydrogen atom, [H]	99.2
N-H	CP(C)[N]C(=O)NC=O + hydrogen atom, [H]	92.7
N-H	CP(C)NC(=O)[N]C=O + hydrogen atom, [H]	116.7
C-H	CP(C)NC(=O)N[C]=O + hydrogen atom, [H]	95.3

CCc1ccc(-c2ccco2)s1:

bond	radicals formed	enthalpy of homolysis (kcal/mol)
C-C	methyl radical, [CH3] + [CH2]c1ccc(-c2ccco2)s1	72.5
C-C	ethyl radical, [CH2]C + [c]1ccc(-c2ccco2)s1	107.7
C-C	CCc1cc[c]s1 + [c]1ccco1	131.9
C-H	[CH2]Cc1ccc(-c2ccco2)s1 + hydrogen atom, [H]	101.7
C-H	C[CH]c1ccc(-c2ccco2)s1 + hydrogen atom, [H]	81.7
C-H	CCc1[c]cc(-c2ccco2)s1 + hydrogen atom, [H]	115.4
C-H	CCc1c[c]c(-c2ccco2)s1 + hydrogen atom, [H]	115.9
C-H	CCc1ccc(-c2[c]cco2)s1 + hydrogen atom, [H]	120.1
C-H	CCc1ccc(-c2c[c]co2)s1 + hydrogen atom, [H]	120.0
C-H	CCc1ccc(-c2cc[c]o2)s1 + hydrogen atom, [H]	120.0

C=COC(C=Cc1ccc(C#N)cc1)CC#N:

bond	radicals formed	enthalpy of homolysis (kcal/mol)
C-O	vinyl radical, [CH]=C + N#CCC([O])C=Cc1ccc(C#N)cc1	102.8
C-O	C=C[O] + N#CC[CH]C=Cc1ccc(C#N)cc1	48.4
C-C	C=CO[CH]CC#N + [CH]=Cc1ccc(C#N)cc1	99.3
C-C	[CH]=CC(CC#N)OC=C + N#Cc1cc[c]cc1	117.9
C-C	C=COC(C=Cc1cc[c]cc1)CC#N + [C]#N	134.0
C-C	C=CO[CH]C=Cc1ccc(C#N)cc1 + [CH2]C#N	61.1
C-C	[CH2]C(C=Cc1ccc(C#N)cc1)OC=C + [C]#N	121.5
C-H	[CH]=COC(C=Cc1ccc(C#N)cc1)CC#N + hydrogen atom, [H]	113.1
C-H	C=[C]OC(C=Cc1ccc(C#N)cc1)CC#N + hydrogen atom, [H]	110.1
C-H	C=CO[C](C=Cc1ccc(C#N)cc1)CC#N + hydrogen atom, [H]	78.9
C-H	C=COC([C]=Cc1ccc(C#N)cc1)CC#N + hydrogen atom, [H]	109.8
C-H	C=COC(C=[C]c1ccc(C#N)cc1)CC#N + hydrogen atom, [H]	103.1
C-H	C=COC(C=Cc1[c]cc(C#N)cc1)CC#N + hydrogen atom, [H]	112.9
C-H	C=COC(C=Cc1c[c]c(C#N)cc1)CC#N + hydrogen atom, [H]	114.6
C-H	C=COC([CH]C#N)C=Cc1ccc(C#N)cc1 + hydrogen atom, [H]	94.5

NCOC(=O)c1cccc(C2CC2)c1:

bond	radicals formed	enthalpy of homolysis (kcal/mol)
C-N	amino radical, [NH2] + [CH2]OC(=O)c1cccc(C2CC2)c1	90.6
C-O	[CH2]N + [O]C(=O)c1cccc(C2CC2)c1	87.3
C-O	NC[O] + O=[C]c1cccc(C2CC2)c1	99.9
C-C	NCO[C]=O + [c]1cccc(C2CC2)c1	106.8
C-C	NCOC(=O)c1c[c]ccc1 + [CH]1CC1	112.0
N-H	[NH]COC(=O)c1cccc(C2CC2)c1 + hydrogen atom, [H]	103.6
C-H	N[CH]OC(=O)c1cccc(C2CC2)c1 + hydrogen atom, [H]	97.2
C-H	NCOC(=O)c1[c]ccc(C2CC2)c1 + hydrogen atom, [H]	114.3
C-H	NCOC(=O)c1c[c]cc(C2CC2)c1 + hydrogen atom, [H]	112.8
C-H	NCOC(=O)c1cc[c]c(C2CC2)c1 + hydrogen atom, [H]	112.7
C-H	NCOC(=O)c1cccc([C]2CC2)c1 + hydrogen atom, [H]	97.0
C-H	NCOC(=O)c1cccc(C2[CH]C2)c1 + hydrogen atom, [H]	108.6
C-H	NCOC(=O)c1[c]c(C2CC2)ccc1 + hydrogen atom, [H]	113.9

N#CCCC=CCc1ccccc1:

bond	radicals formed	enthalpy of homolysis (kcal/mol)
C-C	[C]#N + [CH2]CC=CCc1ccccc1	121.8
C-C	[CH2]C#N + [CH2]C=CCc1ccccc1	69.3
C-C	[CH2]CC#N + [CH]=CCc1ccccc1	103.0
C-C	[CH]=CCCC#N + benzyl radical, [CH2]c1ccccc1	89.2
C-C	[CH2]C=CCCC#N + phenyl radical, [c]1ccccc1	88.8
C-H	N#C[CH]CC=CCc1ccccc1 + hydrogen atom, [H]	92.7
C-H	N#CC[CH]C=CCc1ccccc1 + hydrogen atom, [H]	87.0
C-H	N#CCC[C]=CCc1ccccc1 + hydrogen atom, [H]	109.2
C-H	N#CCCC=[C]Cc1ccccc1 + hydrogen atom, [H]	108.6
C-H	N#CCCC=C[CH]c1ccccc1 + hydrogen atom, [H]	79.8
C-H	N#CCCC=CCc1[c]cccc1 + hydrogen atom, [H]	112.6
C-H	N#CCCC=CCc1c[c]ccc1 + hydrogen atom, [H]	112.1
C-H	N#CCCC=CCc1cc[c]cc1 + hydrogen atom, [H]	112.9

c1ccc2c(OC3CCOC3)cccc2c1:

bond	radicals formed	enthalpy of homolysis (kcal/mol)
C-O	[c]1cccc2ccccc12 + [O]C1CCOC1	102.9
C-O	[O]c1cccc2ccccc12 + [CH]1CCOC1	61.1
C-H	[c]1ccc2c(OC3CCOC3)cccc2c1 + hydrogen atom, [H]	112.8
C-H	[c]1ccc2cccc(OC3CCOC3)c2c1 + hydrogen atom, [H]	112.7
C-H	[c]1cccc2cccc(OC3CCOC3)c12 + hydrogen atom, [H]	113.6
C-H	c1ccc2c(O[C]3CCOC3)cccc2c1 + hydrogen atom, [H]	97.6
C-H	[CH]1COCC1Oc1cccc2ccccc12 + hydrogen atom, [H]	99.7
C-H	[CH]1CC(Oc2cccc3ccccc23)CO1 + hydrogen atom, [H]	94.7
C-H	[CH]1OCCC1Oc1cccc2ccccc12 + hydrogen atom, [H]	92.9
C-H	[c]1ccc2ccccc2c1OC1CCOC1 + hydrogen atom, [H]	112.5
C-H	[c]1cc(OC2CCOC2)c2ccccc2c1 + hydrogen atom, [H]	112.6
C-H	[c]1ccc(OC2CCOC2)c2ccccc12 + hydrogen atom, [H]	113.9
C-H	[c]1cccc2c(OC3CCOC3)cccc12 + hydrogen atom, [H]	113.1

CC(C)(C)c1ccc2ccc(O)cc2n1:

bond	radicals formed	enthalpy of homolysis (kcal/mol)
C-C	methyl radical, [CH3] + C[C](C)c1ccc2ccc(O)cc2n1	75.3
C-C	tert-butyl radical, C[C](C)C + Oc1ccc2cc[c]nc2c1	94.7
C-O	CC(C)(C)c1ccc2cc[c]cc2n1 + hydroxyl radical, [OH]	112.2
C-H	[CH2]C(C)(C)c1ccc2ccc(O)cc2n1 + hydrogen atom, [H]	102.0
C-H	CC(C)(C)c1[c]cc2ccc(O)cc2n1 + hydrogen atom, [H]	111.9
C-H	CC(C)(C)c1c[c]c2ccc(O)cc2n1 + hydrogen atom, [H]	112.0
C-H	CC(C)(C)c1ccc2[c]cc(O)cc2n1 + hydrogen atom, [H]	112.9
C-H	CC(C)(C)c1ccc2c[c]c(O)cc2n1 + hydrogen atom, [H]	114.3
O-H	CC(C)(C)c1ccc2ccc([O])cc2n1 + hydrogen atom, [H]	87.4
C-H	CC(C)(C)c1ccc2ccc(O)[c]c2n1 + hydrogen atom, [H]	115.7